Reaction enthalpies from bond strengths (calculated, isolated molecules, 298.15 K, bond dissociation enthalpies in kJ/mol, machine-learned potential, ±2 kJ/mol)

COC(=O)c1ccc2c(C(F)(F)F)c[nH]c2c1 + C -> Cc1ccc2c(C(F)(F)F)c[nH]c2c1 + COC=O: ΔH 44.3 kJ/mol
  broken: C-C in COC(=O)c1ccc2c(C(F)(F)F)c[nH]c2c1 455.4, C-H in C 438.0
  formed: C-C in Cc1ccc2c(C(F)(F)F)c[nH]c2c1 433.2, C-H in COC=O 415.9

C#CC=CC=O + C -> C#CC=CC(C)=O + [H][H]: ΔH 27.9 kJ/mol
  broken: C-H in C#CC=CC=O 379.0, C-H in C 438.0
  formed: C-C in C#CC=CC(C)=O 353.7, H-H in [H][H] 435.4